Bond dissociation enthalpy by substituent (computed, isolated molecules, 298.15 K, ±2 kJ/mol)

substituent,molecule,product,bond dissociation enthalpy (kJ/mol)
dimethylamino,CN(C)c1cccnc1S(C)(=O)=O,CN(C)c1c[c]cnc1S(C)(=O)=O + [H],471.3
hydroxy,CS(=O)(=O)c1ncccc1O,CS(=O)(=O)c1nc[c]cc1O + [H],474.1
vinyl,C=Cc1cccnc1S(C)(=O)=O,C=Cc1c[c]cnc1S(C)(=O)=O + [H],475.8
chloro,CS(=O)(=O)c1ncccc1Cl,CS(=O)(=O)c1nc[c]cc1Cl + [H],476.7
acetyl,CC(=O)c1cccnc1S(C)(=O)=O,CC(=O)c1c[c]cnc1S(C)(=O)=O + [H],477.0
formyl,CS(=O)(=O)c1ncccc1C=O,CS(=O)(=O)c1nc[c]cc1C=O + [H],477.4
carboxy,CS(=O)(=O)c1ncccc1C(=O)O,CS(=O)(=O)c1nc[c]cc1C(=O)O + [H],478.4
cyano,CS(=O)(=O)c1ncccc1C#N,CS(=O)(=O)c1nc[c]cc1C#N + [H],479.5

substituent,molecule,product,bond dissociation enthalpy (kJ/mol)
bromo,Clc1cccc(CCBr)c1,Clc1c[c]ccc1 + [CH2]CBr,422.2
tert-butyl,CC(C)(C)CCc1cccc(Cl)c1,[CH2]CC(C)(C)C + Clc1c[c]ccc1,430.0
formyl,O=CCCc1cccc(Cl)c1,[CH2]CC=O + Clc1c[c]ccc1,430.6
cyclopropyl,Clc1cccc(CCC2CC2)c1,Clc1c[c]ccc1 + [CH2]CC1CC1,433.4
amino,NCCc1cccc(Cl)c1,[CH2]CN + Clc1c[c]ccc1,435.9
nitro,O=[N+]([O-])CCc1cccc(Cl)c1,[CH2]C[N+](=O)[O-] + Clc1c[c]ccc1,436.0
benzyl,Clc1cccc(CCCc2ccccc2)c1,Clc1c[c]ccc1 + [CH2]CCc1ccccc1,436.0
acetamido,CC(=O)NCCc1cccc(Cl)c1,[CH2]CNC(C)=O + Clc1c[c]ccc1,439.5

substituent,molecule,product,bond dissociation enthalpy (kJ/mol)
amino,NCCNc1cccc(N)c1,NC[CH]Nc1cccc(N)c1 + [H],375.9
methyl,Cc1cccc(NCCN)c1,Cc1cccc(N[CH]CN)c1 + [H],376.3
cyclopropyl,NCCNc1cccc(C2CC2)c1,NC[CH]Nc1cccc(C2CC2)c1 + [H],376.4
tert-butyl,CC(C)(C)c1cccc(NCCN)c1,CC(C)(C)c1cccc(N[CH]CN)c1 + [H],376.4
vinyl,C=Cc1cccc(NCCN)c1,C=Cc1cccc(N[CH]CN)c1 + [H],376.9
mercapto,NCCNc1cccc(S)c1,NC[CH]Nc1cccc(S)c1 + [H],377.3
carbamoyl,NCCNc1cccc(C(N)=O)c1,NC[CH]Nc1cccc(C(N)=O)c1 + [H],378.4
cyano,N#Cc1cccc(NCCN)c1,N#Cc1cccc(N[CH]CN)c1 + [H],379.2